Reaction energies (computed, isolated molecules, 298.15 K, machine-learned potential, ±3 kJ/mol)

reaction: heat of reaction (kJ/mol); ΔG (kJ/mol); log10 K
- C1CC2OCSC2C1 + hydrogen peroxide (OO) ⇌ O=S1COC2CCCC21 + water (O): -205.7; -199.5; 35.0